**Bonds broken and formed (computed, gas phase, 298.15 K, bond dissociation enthalpies in kJ/mol, ±2 kJ/mol)**

C=Cc1ccccc1C + OO (hydrogen peroxide) -> C=CO (vinyl alcohol) + Cc1ccccc1O; broken C-C in C=Cc1ccccc1C 480.4, O-O in OO (hydrogen peroxide) 209.5; formed C-O in C=CO (vinyl alcohol) 458.8, C-O in Cc1ccccc1O 467.6; ΔH 689.9 - 926.4 = -236.5 kJ/mol